Computed geometry (isolated molecules, Å, at the energy minimum)

26
C8H15O2P
C 0.134 -0.595 0.224
H -2.798 3.048 -2.274
C 0.864 -0.924 1.293
H -1.105 2.798 -4.102
H -0.691 -1.205 -0.120
C -0.236 1.953 -2.372
H -2.940 1.295 -2.163
H -0.567 -1.090 3.981
C 2.269 -3.021 2.428
C -1.318 1.969 -3.425
H 1.196 -0.927 4.120
H 0.761 1.904 -2.809
H 1.679 -0.260 1.574
H 2.610 -3.412 1.471
H 2.947 -2.232 2.755
H 2.295 -3.833 3.155
C -2.713 2.118 -2.837
C 0.379 -1.624 3.923
H -1.250 1.053 -4.014
P 0.538 -2.420 2.272
H -0.281 2.834 -1.732
O -0.439 0.783 -1.559
H -3.468 2.131 -3.622
O 1.322 1.416 -0.309
H 0.382 -2.398 4.690
C 0.429 0.639 -0.546
SMILES: CCCOC(=O)/C=C/P(C)C

34
C10H17NO4S2
O 0.528 0.117 -3.642
N 2.409 -0.134 1.201
H 1.045 2.044 1.922
H -2.511 2.267 2.633
H -3.013 -0.023 2.197
H 1.095 -0.310 -5.527
C 0.951 1.177 2.575
H 1.163 -1.702 -4.410
C 1.059 -0.108 1.773
C 0.070 -0.274 0.628
C -2.318 0.458 1.507
C -1.966 -1.236 -0.313
H -1.313 -1.443 1.700
H -1.420 -2.133 -0.602
O 1.543 -0.909 -1.930
H 2.593 -1.334 -0.247
S -1.973 -0.044 -1.686
S -0.561 1.319 3.541
H 0.902 -0.962 2.443
H 2.409 -0.442 -4.323
C -1.711 1.671 2.194
H -3.017 -1.498 -0.186
O 2.674 -1.454 0.707
H 3.072 -0.046 1.963
H -2.914 0.841 0.675
C -0.287 0.665 -1.521
H -0.371 1.639 -1.999
H -1.185 2.302 1.478
H 1.765 1.215 3.301
H 0.458 -1.128 0.070
C 1.361 -0.640 -4.530
O 0.128 0.883 -0.215
C -1.375 -0.633 0.968
C 0.707 -0.145 -2.348
SMILES: COC(=O)[C@@H]1O[C@@H]2[C@@H](CCSC[C@@H]2NO)CS1

34
C10H17NO4S2
H -2.681 -0.194 0.902
H -0.017 -1.402 1.757
C 1.193 -0.854 -5.186
H -0.854 1.075 0.266
C 0.888 -0.615 -2.890
N 1.221 2.335 0.938
C -0.013 -0.004 -1.838
S -1.394 1.617 3.024
H -2.535 -1.725 1.749
H -1.600 -0.645 3.729
S -1.451 -1.136 -1.626
O 0.729 0.131 -0.669
C -0.058 0.364 0.507
C 0.350 1.163 2.898
C -2.104 -0.044 2.968
H 2.140 3.687 1.900
O 0.492 -0.224 -4.107
H 0.923 1.937 3.404
O 2.398 2.805 1.622
H 1.555 2.174 -0.007
O 1.793 -1.374 -2.672
C -0.680 -0.957 1.007
H -0.415 0.949 -2.189
C -0.755 -1.941 -0.163
H 2.257 -0.646 -5.114
H -3.139 0.078 3.286
H 1.806 0.400 1.533
H 0.226 -2.334 -0.423
H -1.413 -2.776 0.071
C -2.067 -0.745 1.617
H 0.490 0.241 3.463
H 1.036 -1.929 -5.155
C 0.901 1.019 1.486
H 0.777 -0.430 -6.091
SMILES: COC(=O)[C@@H]1O[C@H]2[C@@H](CCSC[C@@H]2NO)CS1

38
C15H21NO
H 0.831 2.791 -2.207
C 1.687 5.054 1.951
H -2.969 -4.931 -1.018
H -2.959 -2.620 -0.151
C -0.914 -5.296 -0.524
C 1.767 3.653 1.396
H 1.006 5.696 1.395
H 0.934 -0.710 -0.038
H -1.901 -0.875 1.054
C 0.815 2.038 -0.193
N 0.893 3.362 0.398
H -0.727 -1.199 -1.803
H 0.481 1.025 1.667
H 1.145 -3.051 0.962
H -0.339 0.821 -3.211
H 1.840 1.668 -0.257
H -1.715 0.148 -1.257
C 0.116 0.745 -2.222
H -0.779 2.572 -1.523
H 1.142 -5.357 0.094
C -0.878 -1.252 0.962
O 2.570 2.837 1.817
H -0.996 1.485 0.815
C -2.065 -4.522 -0.589
H -0.916 -6.309 -0.901
C 0.221 2.129 -1.590
H 0.215 4.052 0.131
C -0.682 -0.211 -1.343
H 1.360 4.997 2.987
C -0.082 -0.309 0.057
H 1.122 0.342 -2.367
C -2.059 -3.219 -0.099
C -0.907 -2.670 0.463
H 2.683 5.487 1.940
C 0.243 -3.460 0.524
C 0.243 -4.760 0.035
C 0.014 1.079 0.683
H -0.439 -1.228 1.963
SMILES: CC(=O)N[C@@H]1CCC[C@H](Cc2ccccc2)C1

12
C4H3F3N2
H 0.547 -1.182 -0.212
H -0.512 1.664 0.260
N -1.826 -2.140 0.021
C -0.199 -0.422 -0.019
C 0.183 0.859 0.070
H -2.399 -0.226 0.321
F 2.418 0.246 -0.327
N -2.057 -3.247 -0.070
C -1.555 -0.865 0.126
F 1.748 2.145 -1.097
C 1.598 1.274 -0.086
F 2.056 1.895 1.013
SMILES: [N-]=[N+]=C/C=C/C(F)(F)F

20
C6H10O3S
H 0.965 -2.394 0.634
H -3.395 2.919 -1.042
C -1.732 1.340 -1.205
H 2.135 -0.107 0.064
C 0.148 -0.867 -0.207
H 0.864 1.111 0.260
H -0.797 -0.827 0.344
H -0.990 0.669 -3.145
C -0.092 -0.473 -1.630
H 1.872 0.593 2.429
O -1.669 1.378 0.002
C 1.152 -0.093 1.976
H 0.159 0.131 2.373
H 0.465 -1.059 -2.352
S -2.888 2.340 -2.135
C 1.141 0.080 0.474
O 1.510 -1.446 2.276
H 1.409 -1.591 3.217
O 0.643 -2.197 -0.252
C -0.902 0.495 -2.081
SMILES: O=C(S)/C=C\[C@@H](O)CCO